Conformers (calculated, gas phase, atoms numbered as in the SMILES, hydrogens last, machine-learned potential, ±0.1 kcal/mol)

**COCC[C@@H]1CC[C@H](C(=O)Oc2sccc2C)[C@@H](P(C)C)OC1**

conformer: shape | energy above the lowest (kcal/mol)
1: C1-O2-C3-C4 176°; O2-C3-C4-C5 -85°; C3-C4-C5-C6 56°; C7-C8-C9-O10 -127°; C8-C9-O11-C12 -169° | 0.00
2: C1-O2-C3-C4 -178°; O2-C3-C4-C5 -55°; C3-C4-C5-C6 -58°; C7-C8-C9-O10 -82°; C8-C9-O11-C12 -179° | 0.05
3: C1-O2-C3-C4 -179°; O2-C3-C4-C5 83°; C3-C4-C5-C6 -54°; C7-C8-C9-O10 -89°; C8-C9-O11-C12 -178° | 0.84
4: C1-O2-C3-C4 -179°; O2-C3-C4-C5 -57°; C3-C4-C5-C6 -65°; C7-C8-C9-O10 -98°; C8-C9-O11-C12 -172° | 0.89
5: C1-O2-C3-C4 177°; O2-C3-C4-C5 171°; C3-C4-C5-C6 180°; C7-C8-C9-O10 -78°; C8-C9-O11-C12 -175° | 1.73

**CC(C)(CC(N)=O)CC(=O)Nc1cscn1**

1: C1-C2-C4-C5 60°; C2-C4-C5-N6 -110°; C4-C5-N6-H25 -3°; C1-C2-C8-C9 178°; C2-C8-C9-O10 -89°; hydrogen bond N11-H···O7 1.94 Å | 0.00
2: C1-C2-C4-C5 59°; C2-C4-C5-N6 94°; C4-C5-N6-H25 -9°; C1-C2-C8-C9 177°; C2-C8-C9-O10 75°; hydrogen bond N6-H···O10 2.00 Å | 0.32
3: C1-C2-C4-C5 77°; C2-C4-C5-N6 -91°; C4-C5-N6-H25 169°; C1-C2-C8-C9 -25°; C2-C8-C9-O10 88°; hydrogen bond N11-H···O7 1.92 Å | 3.81